Distorted molecules: computed positions (Å) and forces (eV/Å, ±0.009); atoms in the order of the SMILES, hydrogens last

CN(/C=C/[N+](=O)[O-])C[N+](=O)[O-]:

Energy above the relaxed shape: 7.640 eV

atom	x (Å)	y (Å)	z (Å)	Fx (eV/Å)	Fy (eV/Å)	Fz (eV/Å)
C1	-1.521	0.787	0.075	-6.654	-0.778	4.664
N2	-0.498	0.074	0.599	5.219	-3.372	-1.039
C3	0.162	-0.756	-0.347	3.488	-2.527	0.630
C4	-0.168	-1.202	-1.620	-6.412	8.101	5.165
N5	0.401	-2.002	-2.494	13.599	1.370	18.448
O6	-0.086	-2.328	-3.344	-11.282	-6.631	-21.001
O7	1.448	-2.575	-2.008	0.495	0.780	-0.365
C8	0.369	0.513	1.646	1.897	0.003	3.747
N9	1.168	1.957	1.231	2.943	-8.047	27.098
O10	1.095	2.218	0.252	-0.988	7.938	-23.719
O11	1.879	2.482	2.330	-2.440	-1.353	-4.031
H12	-1.316	1.501	-0.599	0.848	2.383	-2.618
H13	-2.371	0.049	-0.251	1.549	1.488	0.209
H14	-1.968	1.271	1.053	0.252	-0.267	-2.139
H15	1.152	-1.201	0.118	-2.072	0.866	-1.210
H16	-1.192	-0.688	-1.967	2.390	-1.510	0.156
H17	1.317	-0.298	2.052	-3.052	2.461	-1.810
H18	-0.090	0.884	2.658	0.222	-0.904	-2.186

C=C(/C=C\[Si](C)(C)C)NC(C)=O:

Energy above the relaxed shape: 0.362 eV

atom	x (Å)	y (Å)	z (Å)	Fx (eV/Å)	Fy (eV/Å)	Fz (eV/Å)
C1	0.058	-0.466	-3.432	-0.397	-0.282	0.423
C2	0.024	-0.706	-2.106	0.781	0.645	0.552
C3	-1.156	-1.318	-1.423	1.900	0.199	-2.958
C4	-1.524	-1.170	-0.186	-2.000	-0.037	3.185
Si5	-1.101	0.022	1.244	1.108	-0.880	-0.890
C6	-2.538	-0.037	2.367	-1.325	-0.241	0.292
C7	-0.853	1.742	0.609	0.921	0.103	-0.649
C8	0.418	-0.612	2.206	-0.172	2.001	0.524
N9	1.106	-0.360	-1.232	-1.386	-0.377	-0.767
C10	2.151	0.475	-1.484	0.085	-1.276	1.171
C11	3.101	0.570	-0.316	-0.145	2.399	-0.148
O12	2.325	1.020	-2.534	0.273	1.025	-1.260
H13	-0.826	-0.772	-3.968	-0.008	0.044	-0.266
H14	0.874	0.024	-3.944	-0.130	-0.135	0.185
H15	-1.685	-1.941	-2.116	-0.454	-0.361	-0.088
H16	-2.448	-1.764	0.079	0.915	0.553	-0.270
H17	-3.483	0.264	1.861	0.632	-0.116	0.265
H18	-2.397	0.626	3.221	-0.018	0.021	0.043
H19	-2.713	-1.053	2.759	0.139	0.337	-0.111
H20	-0.651	2.396	1.446	0.119	0.303	0.262
H21	-0.006	1.842	-0.122	-0.794	-0.156	0.664
H22	-1.753	2.102	0.130	-0.238	0.074	-0.193
H23	0.486	0.027	3.144	-0.067	-0.797	-0.896
H24	1.381	-0.460	1.696	-0.336	-0.290	0.120
H25	0.264	-1.629	2.498	0.132	-0.646	0.165
H26	1.064	-0.804	-0.343	0.071	-0.148	0.473
H27	3.249	-0.340	0.192	0.122	-1.084	0.565
H28	4.039	0.964	-0.700	0.059	-0.167	0.056
H29	2.718	1.344	0.398	0.214	-0.714	-0.448